Proton affinities (computed, gas phase, 298.15 K, machine-learned potential, ±0.6 kcal/mol)

COC(=O)C1CCN(SC)C(=O)C1

| ion formed | atom | proton affinity (kcal/mol) |
| --- | --- | --- |
| COC(=O)C1CCN(SC)C(=[OH+])C1 | O | 223.8 |
| COC(=[OH+])C1CCN(SC)C(=O)C1 | O | 203.8 |
| C[OH+]C(=O)C1CCN(SC)C(=O)C1 | O | 176.8 |

FC(F)C1COC1

| ion formed | atom | proton affinity (kcal/mol) |
| --- | --- | --- |
| FC(F)C1C[OH+]C1 | O | 190.4 |

CC(=O)NCPc1ccc(F)cc1

| ion formed | atom | proton affinity (kcal/mol) |
| --- | --- | --- |
| CC(=O)NC[PH2+]c1ccc(F)cc1 | P | 223.6 |
| CC(=[OH+])NCPc1ccc(F)cc1 | O | 215.5 |

OCc1ccnc(-c2ccccc2)c1

| ion formed | atom | proton affinity (kcal/mol) |
| --- | --- | --- |
| OCc1cc[nH+]c(-c2ccccc2)c1 | N | 233.2 |
| [OH2+]Cc1ccnc(-c2ccccc2)c1 | O | 185.8 |